Calculated bonds broken and formed (isolated molecules, 298.15 K, bond dissociation enthalpies in kJ/mol, ±2 kJ/mol)

FC(F)(F)c1ccoc1 + S (hydrogen sulfide) → Sc1ccoc1 + FC(F)F (fluoroform)
Broken: C-C in FC(F)(F)c1ccoc1 485.9, S-H in S (hydrogen sulfide) 380.5
Formed: C-S in Sc1ccoc1 387.5, C-H in FC(F)F (fluoroform) 446.1
ΔH = 866.4 - 833.6 = 32.8 kJ/mol

FC(F)(F)c1cocc1Cl + CCl (chloromethane) → C (methane) + FC(F)(F)c1c(Cl)coc1Cl
Broken: H-C in FC(F)(F)c1cocc1Cl 507.9, C-Cl in CCl (chloromethane) 349.7
Formed: H-C in C (methane) 438.0, C-Cl in FC(F)(F)c1c(Cl)coc1Cl 419.1
ΔH = 857.6 - 857.1 = 0.5 kJ/mol